# Vibrations (computed, isolated molecules, harmonic)

## C#CC[C@@H](Cl)CN, C5H8ClN

Frequencies (harmonic, cm-1): 68, 137, 152, 234, 259, 299, 334, 342, 466, 588, 642, 659, 728, 844, 878, 934, 968, 1006, 1087, 1136, 1192, 1226, 1260, 1334, 1344, 1394, 1430, 1474, 1505, 1656, 2175, 3011, 3072, 3083, 3108, 3126, 3464, 3517, 3606
Zero-point energy: 76.8 kcal/mol
Entropy at 298.15 K (vibrations below 60 cm^-1 counted as 60): 372.7 J/(mol K)
Rotational constants (GHz): 3.335, 1.376, 1.088

## COCN(OC(C)=O)C(=O)O, C5H9NO5

Frequencies (harmonic, cm-1): 31, 62, 71, 90, 108, 129, 157, 184, 256, 293, 350, 387, 428, 480, 519, 561, 592, 650, 688, 758, 832, 878, 947, 1009, 1039, 1070, 1131, 1159, 1189, 1214, 1221, 1255, 1272, 1365, 1407, 1422, 1474, 1480, 1486, 1491, 1496, 1508, 1521, 1797, 1858, 3030, 3067, 3070, 3114, 3142, 3147, 3157, 3187, 3810
Zero-point energy: 97.3 kcal/mol
Entropy at 298.15 K (vibrations below 60 cm^-1 counted as 60): 458.4 J/(mol K)
Rotational constants (GHz): 1.363, 1.067, 0.765

## O=C(O[C@@H]1CC[C@@H]2OCC[C@@H]21)[C@H]1[C@@H](S)[C@H]2S[C@H]2[C@H]1OC(F)(F)F, C14H17F3O4S2

Frequencies (harmonic, cm-1): 15, 26, 34, 39, 51, 56, 83, 99, 112, 144, 157, 176, 184, 199, 236, 254, 282, 286, 326, 352, 371, 386, 400, 427, 477, 499, 529, 550, 576, 598, 621, 629, 630, 658, 677, 693, 714, 754, 774, 797, 813, 828, 850, 873, 899, 907, 916, 919, 944, 955, 960, 970, 989, 1008, 1016, 1042, 1050, 1059, 1074, 1102, 1105, 1110, 1119, 1148, 1157, 1161, 1187, 1197, 1211, 1218, 1230, 1234, 1255, 1272, 1276, 1286, 1296, 1307, 1310, 1316, 1321, 1335, 1337, 1345, 1347, 1362, 1371, 1373, 1389, 1398, 1409, 1431, 1484, 1498, 1507, 1525, 1795, 2701, 2995, 3029, 3035, 3054, 3061, 3066, 3070, 3073, 3101, 3110, 3120, 3122, 3126, 3128, 3183, 3192
Zero-point energy: 192.8 kcal/mol
Entropy at 298.15 K (vibrations below 60 cm^-1 counted as 60): 632.6 J/(mol K)
Rotational constants (GHz): 0.302, 0.173, 0.124

## O=C(O)[C@@H]1NCC[C@H]2OCCC[C@H]21, C9H15NO3

Frequencies (harmonic, cm-1): 64, 84, 148, 162, 191, 256, 298, 328, 343, 370, 377, 450, 477, 517, 558, 623, 635, 707, 733, 772, 840, 865, 872, 878, 905, 913, 929, 965, 976, 1022, 1038, 1078, 1089, 1095, 1131, 1144, 1152, 1176, 1215, 1227, 1237, 1265, 1283, 1288, 1308, 1320, 1345, 1361, 1378, 1386, 1387, 1396, 1400, 1408, 1420, 1430, 1475, 1491, 1495, 1500, 1511, 1515, 1838, 2971, 2982, 3014, 3024, 3035, 3048, 3053, 3055, 3095, 3096, 3109, 3109, 3111, 3494, 3579
Zero-point energy: 154.1 kcal/mol
Entropy at 298.15 K (vibrations below 60 cm^-1 counted as 60): 428.4 J/(mol K)
Rotational constants (GHz): 1.147, 0.767, 0.527

## NCCCc1ccc(C(F)(F)F)cc1, C10H12F3N

Frequencies (harmonic, cm-1): 5, 35, 46, 67, 142, 146, 200, 234, 248, 300, 346, 349, 410, 418, 428, 492, 532, 584, 600, 625, 646, 744, 752, 789, 821, 842, 857, 870, 899, 965, 976, 994, 1027, 1039, 1059, 1090, 1103, 1128, 1155, 1172, 1202, 1205, 1212, 1238, 1312, 1317, 1338, 1352, 1359, 1374, 1390, 1434, 1450, 1484, 1495, 1522, 1560, 1628, 1659, 1668, 2995, 3025, 3053, 3066, 3080, 3113, 3174, 3187, 3209, 3209, 3501, 3587
Zero-point energy: 130.9 kcal/mol
Entropy at 298.15 K (vibrations below 60 cm^-1 counted as 60): 481.2 J/(mol K)
Rotational constants (GHz): 1.584, 0.309, 0.290

## CN(C)[C@@H]1CO[C@@H](C#N)C1, C7H12N2O

Frequencies (harmonic, cm-1): 36, 72, 126, 166, 222, 248, 266, 281, 338, 360, 448, 477, 499, 558, 629, 760, 838, 875, 935, 946, 950, 1009, 1067, 1081, 1098, 1106, 1132, 1145, 1188, 1213, 1247, 1262, 1283, 1314, 1317, 1357, 1364, 1377, 1417, 1445, 1475, 1491, 1498, 1502, 1511, 1519, 1527, 2284, 2928, 2946, 2950, 3057, 3072, 3087, 3090, 3109, 3113, 3132, 3135, 3143
Zero-point energy: 118.7 kcal/mol
Entropy at 298.15 K (vibrations below 60 cm^-1 counted as 60): 412.3 J/(mol K)
Rotational constants (GHz): 2.488, 0.842, 0.771